Calculated tautomers (isolated molecules, 298.15 K, ±0.7 kcal/mol)

tautomer A                     tautomer B                        ΔH (A to B) (kcal/mol)  ΔG (A to B) (kcal/mol)  B at equilibrium (%)
CCc1cc(C(C)(C)C)nc(NC(C)=O)n1  C=C(O)Nc1nc(CC)cc(C(C)(C)C)n1     17.3                    17.7                    <1
CCc1cc(C(C)(C)C)nc(NC(C)=O)n1  C=C(O)N=C1NC(=CC)C=C(C(C)(C)C)N1  38.5                    38.0                    <1
CCc1cc(C(C)(C)C)nc(NC(C)=O)n1  CC=C1C=C(C(C)(C)C)NC(NC(C)=O)=N1  15.4                    14.5                    <1
CCc1cc(C(C)(C)C)nc(NC(C)=O)n1  C=C(O)NC1=NC(=CC)C=C(C(C)(C)C)N1  40.0                    39.7                    <1